# Vibrations (calculated, gas phase, harmonic)

## C=C[C@@H](C#CC)S/C=C\NC(C)=O, C10H13NOS

Frequencies (harmonic, cm-1): 27, 42, 67, 82, 94, 101, 106, 136, 151, 170, 203, 236, 260, 290, 328, 393, 442, 470, 508, 543, 562, 573, 584, 631, 722, 729, 757, 782, 805, 882, 945, 955, 958, 1014, 1038, 1060, 1061, 1061, 1075, 1156, 1184, 1194, 1295, 1318, 1340, 1342, 1375, 1415, 1421, 1443, 1449, 1485, 1492, 1496, 1496, 1679, 1685, 1753, 2311, 3043, 3048, 3053, 3118, 3123, 3125, 3151, 3172, 3176, 3199, 3220, 3247, 3551
Zero-point energy: 5.666 eV
Entropy at 298.15 K (vibrations below 60 cm^-1 counted as 60): 524.8 J/(mol K)
Rotational constants (GHz): 0.969, 0.480, 0.395

## CN(C)[C@@H]1C[C@H]1c1ccc(C(F)(F)F)cc1, C12H14F3N

Frequencies (harmonic, cm-1): 7, 13, 48, 62, 99, 134, 170, 205, 238, 250, 256, 296, 334, 352, 395, 411, 434, 444, 455, 499, 521, 585, 601, 633, 644, 738, 763, 796, 808, 856, 859, 916, 955, 973, 985, 994, 1011, 1039, 1062, 1067, 1091, 1102, 1108, 1124, 1125, 1144, 1176, 1201, 1202, 1204, 1220, 1240, 1261, 1320, 1321, 1338, 1344, 1359, 1432, 1437, 1440, 1466, 1491, 1501, 1504, 1507, 1522, 1563, 1623, 1668, 2943, 2951, 3041, 3077, 3080, 3124, 3129, 3144, 3152, 3180, 3186, 3209, 3210, 3241
Zero-point energy: 6.547 eV
Entropy at 298.15 K (vibrations below 60 cm^-1 counted as 60): 515.6 J/(mol K)
Rotational constants (GHz): 1.553, 0.198, 0.186